Interaction energies, calculated (gas phase, molecules kept rigid in the shapes that they have in contact, zero with the same shapes far apart, machine-learned potential, ±0.004 eV)

OCCO (ethylene glycol) and Clc1ccccc1 (chlorobenzene), H···Cl

{"distance_angstrom": 2.23, "interaction_energy_ev": -0.096}
{"distance_angstrom": 2.43, "interaction_energy_ev": -0.189}
{"distance_angstrom": 2.63, "interaction_energy_ev": -0.210}
{"distance_angstrom": 2.83, "interaction_energy_ev": -0.199}
{"distance_angstrom": 3.03, "interaction_energy_ev": -0.176}
{"distance_angstrom": 3.33, "interaction_energy_ev": -0.137}
{"distance_angstrom": 3.63, "interaction_energy_ev": -0.105}
{"distance_angstrom": 4.13, "interaction_energy_ev": -0.067}
{"distance_angstrom": 4.63, "interaction_energy_ev": -0.045}
{"distance_angstrom": 5.63, "interaction_energy_ev": -0.021}
{"distance_angstrom": 6.63, "interaction_energy_ev": -0.012}
{"distance_angstrom": 8.63, "interaction_energy_ev": -0.004}

C#C/C(C)=N/O and O=c1cc[nH]c(=O)[nH]1 (uracil), H···O

{"distance_angstrom": 1.34, "interaction_energy_ev": -0.224}
{"distance_angstrom": 1.54, "interaction_energy_ev": -0.677}
{"distance_angstrom": 1.74, "interaction_energy_ev": -0.773}
{"distance_angstrom": 1.94, "interaction_energy_ev": -0.722}
{"distance_angstrom": 2.14, "interaction_energy_ev": -0.621}
{"distance_angstrom": 2.44, "interaction_energy_ev": -0.462}
{"distance_angstrom": 2.74, "interaction_energy_ev": -0.334}
{"distance_angstrom": 3.24, "interaction_energy_ev": -0.195}
{"distance_angstrom": 3.74, "interaction_energy_ev": -0.119}
{"distance_angstrom": 4.74, "interaction_energy_ev": -0.051}
{"distance_angstrom": 5.74, "interaction_energy_ev": -0.025}
{"distance_angstrom": 7.74, "interaction_energy_ev": -0.009}